**Computed conformers (gas phase, atoms numbered as in the SMILES, hydrogens last, ±0.004 eV)**

C=CN1CCO[C@@H](c2ccccc2)C1

conformer	shape	relative energy (eV)
1	C1-C2-N3-C4 10°; O6-C7-C8-C9 -157°	0.000
2	C1-C2-N3-C4 10°; O6-C7-C8-C9 -150°	0.000
3	C1-C2-N3-C4 -144°; O6-C7-C8-C9 27°	0.004
4	C1-C2-N3-C4 -12°; O6-C7-C8-C9 35°	0.241

C#Cc1ccnc(C(C)=O)c1

conformer	shape	relative energy (eV)
1	N6-C7-C8-C9 0°	0.000
2	N6-C7-C8-C9 -180°	0.242